**Reaction enthalpies from bond strengths, calculated (isolated molecules, 298.15 K, bond dissociation enthalpies in kcal/mol, machine-learned potential, ±0.6 kcal/mol)**

O=[N+]([O-])c1nc2ccc(F)cc2[nH]1 + chloromethane (CCl) -> methane (C) + O=[N+]([O-])c1nc2c(Cl)cc(F)cc2[nH]1; broken H-C in O=[N+]([O-])c1nc2ccc(F)cc2[nH]1 115.7, C-Cl in chloromethane (CCl) 83.6; formed H-C in methane (C) 104.7, C-Cl in O=[N+]([O-])c1nc2c(Cl)cc(F)cc2[nH]1 97.1; ΔH 199.3 - 201.8 = -2.5 kcal/mol

OCc1ccc2nc(C(F)(F)F)[nH]c2c1 + hydrogen ([H][H]) -> water (O) + Cc1ccc2nc(C(F)(F)F)[nH]c2c1; broken O-C in OCc1ccc2nc(C(F)(F)F)[nH]c2c1 81.2, H-H in hydrogen ([H][H]) 104.1; formed O-H in water (O) 118.6, C-H in Cc1ccc2nc(C(F)(F)F)[nH]c2c1 89.2; ΔH 185.3 - 207.8 = -22.5 kcal/mol